# Heats of reaction (computed, isolated molecules, 298.15 K, machine-learned potential, ±0.8 kcal/mol)

reaction	type	heat of reaction (kcal/mol)
O=C(OC[N+](=O)[O-])C(O)c1ccccc1 + methane, C → CC(O)c1ccccc1 + O=COC[N+](=O)[O-]	exchange of groups with methane	8.0
O=C(OC[N+](=O)[O-])C(O)c1ccccc1 + 3 hydrogen, [H][H] → NCOC(=O)C(O)c1ccccc1 + 2 water, O	reduction of the nitro group with hydrogen	-112.2
O=C(OC[N+](=O)[O-])C(O)c1ccccc1 + nitric acid, O[N+](=O)[O-] → O=C(OC[N+](=O)[O-])C(O)c1ccc([N+](=O)[O-])cc1 + water, O	nitration of the aromatic ring with nitric acid	-29.8
O=C(OC[N+](=O)[O-])C(O)c1ccccc1 + water, O → O=C(O)C(O)c1ccccc1 + O=[N+]([O-])CO	hydrolysis of the C(=O)-O bond	-0.5
O=C(OCc1ccccc1)C(O)C1CC1 → O=C(OCc1ccccc1)C(=O)C1CC1 + hydrogen, [H][H]	loss of hydrogen from the alcohol	19.2
O=C(OCc1ccccc1)C(O)C1CC1 + methane, C → COC(=O)C(O)C1CC1 + toluene, Cc1ccccc1	exchange of groups with methane	4.1
O=C(OCc1ccccc1)C(O)C1CC1 + methane, C → CC(=O)OCc1ccccc1 + hydroxymethylcyclopropane, OCC1CC1	exchange of groups with methane	5.7
O=C(OCc1ccccc1)C(O)C1CC1 + water, O → O=C(O)C(O)C1CC1 + benzyl alcohol, OCc1ccccc1	hydrolysis of the C(=O)-O bond	4.7
O=C(OCc1ccccc1)C(O)Cl + water, O → O=C(OCc1ccccc1)C(O)O + hydrogen chloride, Cl	exchange of chlorine for hydroxyl	0.8
O=C(OCc1ccccc1)C(O)Cl + chlorine, ClCl → O=C(OCc1ccccc1Cl)C(O)Cl + hydrogen chloride, Cl	chlorination of the aromatic ring	-29.0
O=C(OCc1ccccc1)C(O)Cl + methane, C → COC(=O)C(O)Cl + toluene, Cc1ccccc1	exchange of groups with methane	4.2
O=C(OCc1ccccc1)C(O)Cl + water, O → O=C(O)C(O)Cl + benzyl alcohol, OCc1ccccc1	hydrolysis of the C(=O)-O bond	5.5
O=C(OCc1ccccc1)C(O)O + water, O → O=C(O)C(O)O + benzyl alcohol, OCc1ccccc1	hydrolysis of the C(=O)-O bond	5.4
O=C(OCc1ccccc1)C(O)O + nitric acid, O[N+](=O)[O-] → O=C(OCc1cccc([N+](=O)[O-])c1)C(O)O + water, O	nitration of the aromatic ring with nitric acid	-30.1
O=C(OCc1ccccc1)C(O)O + methane, C → COC(=O)C(O)O + toluene, Cc1ccccc1	exchange of groups with methane	3.9
O=C(OCc1ccccc1)C(O)O + nitric acid, O[N+](=O)[O-] → O=C(OCc1ccc([N+](=O)[O-])cc1)C(O)O + water, O	nitration of the aromatic ring with nitric acid	-30.1
O=C(OCc1ccccc1)C(O)[N+](=O)[O-] + chlorine, ClCl → O=C(OCc1cccc(Cl)c1)C(O)[N+](=O)[O-] + hydrogen chloride, Cl	chlorination of the aromatic ring	-28.7
O=C(OCc1ccccc1)C(O)[N+](=O)[O-] + chlorine, ClCl → O=C(OC(Cl)c1ccccc1)C(O)[N+](=O)[O-] + hydrogen chloride, Cl	chlorination of a saturated carbon	-27.4
O=C(OCc1ccccc1)C(O)[N+](=O)[O-] + nitric acid, O[N+](=O)[O-] → O=C(OCc1ccc([N+](=O)[O-])cc1)C(O)[N+](=O)[O-] + water, O	nitration of the aromatic ring with nitric acid	-29.2
O=C(OCc1ccccc1)C(O)[N+](=O)[O-] + methane, C → CC(=O)OCc1ccccc1 + O=[N+]([O-])CO	exchange of groups with methane	0.4
O=CC(O)C(=O)OCBr + chlorine, ClCl → O=CC(O)C(=O)OC(Cl)Br + hydrogen chloride, Cl	chlorination of a saturated carbon	-24.1
O=CC(O)C(=O)OCBr + methane, C → formaldehyde, C=O + CC(O)C(=O)OCBr	exchange of groups with methane	5.8
O=CC(O)C(=O)OCBr → O=CC(=O)C(=O)OCBr + hydrogen, [H][H]	loss of hydrogen from the alcohol	28.7
O=CC(O)C(=O)OCBr + water, O → O=C(OCBr)C(O)C(O)O	hydration of the carbonyl group	-11.7